Computed conformers (isolated molecules, atoms numbered as in the SMILES, hydrogens last, ±0.1 kcal/mol)

C=C[C@H](CO)OC=N

conformer: shape | ΔE (kcal/mol)
- 1: C1-C2-C3-C4 117°; C2-C3-C4-O5 143°; C3-C4-O5-H15 48°; C2-C3-O6-C7 -167°; C3-O6-C7-N8 -6°; hydrogen bond O5-H···N8 1.92 Å | 0.00
- 2: C1-C2-C3-C4 -36°; C2-C3-C4-O5 142°; C3-C4-O5-H15 50°; C2-C3-O6-C7 -165°; C3-O6-C7-N8 -6°; hydrogen bond O5-H···N8 1.93 Å | 1.40
- 3: C1-C2-C3-C4 -121°; C2-C3-C4-O5 -58°; C3-C4-O5-H15 -59°; C2-C3-O6-C7 -151°; C3-O6-C7-N8 -2° | 1.71
- 4: C1-C2-C3-C4 -3°; C2-C3-C4-O5 179°; C3-C4-O5-H15 57°; C2-C3-O6-C7 -80°; C3-O6-C7-N8 2° | 1.79
- 5: C1-C2-C3-C4 -5°; C2-C3-C4-O5 -61°; C3-C4-O5-H15 -48°; C2-C3-O6-C7 -149°; C3-O6-C7-N8 0° | 2.54

C=C[C@H](N)OC=N

- 1: C1-C2-C3-N4 125°; C2-C3-N4-H12 177°; C2-C3-O5-C6 -166°; C3-O5-C6-N7 -3° | 0.00
- 2: C1-C2-C3-N4 -13°; C2-C3-N4-H12 178°; C2-C3-O5-C6 -81°; C3-O5-C6-N7 2° | 1.57
- 3: C1-C2-C3-N4 -120°; C2-C3-N4-H12 42°; C2-C3-O5-C6 -170°; C3-O5-C6-N7 -1° | 2.70
- 4: C1-C2-C3-N4 5°; C2-C3-N4-H12 167°; C2-C3-O5-C6 -166°; C3-O5-C6-N7 -2° | 3.81
- 5: C1-C2-C3-N4 -20°; C2-C3-N4-H12 -61°; C2-C3-O5-C6 -78°; C3-O5-C6-N7 2° | 5.09

C=C[C@H](OC=N)C(=C)C

- 1: C1-C2-C3-O4 0°; C2-C3-O4-C5 150°; C3-O4-C5-N6 -2°; C2-C3-C7-C8 -117° | 0.00
- 2: C1-C2-C3-O4 -119°; C2-C3-O4-C5 86°; C3-O4-C5-N6 2°; C2-C3-C7-C8 112° | 0.07
- 3: C1-C2-C3-O4 -131°; C2-C3-O4-C5 150°; C3-O4-C5-N6 -3°; C2-C3-C7-C8 -124° | 0.65
- 4: C1-C2-C3-O4 4°; C2-C3-O4-C5 169°; C3-O4-C5-N6 3°; C2-C3-C7-C8 -99° | 1.69
- 5: C1-C2-C3-O4 4°; C2-C3-O4-C5 80°; C3-O4-C5-N6 -176°; C2-C3-C7-C8 -110° | 2.55

C=C[C@H](OC=N)C(=O)OC

- 1: C1-C2-C3-O4 4°; C2-C3-O4-C5 169°; C3-O4-C5-N6 -2°; C2-C3-C7-O8 103°; C3-C7-O9-C10 178° | 0.00
- 2: C1-C2-C3-O4 -130°; C2-C3-O4-C5 174°; C3-O4-C5-N6 -1°; C2-C3-C7-O8 89°; C3-C7-O9-C10 177° | 0.10
- 3: C1-C2-C3-O4 -133°; C2-C3-O4-C5 175°; C3-O4-C5-N6 1°; C2-C3-C7-O8 -85°; C3-C7-O9-C10 -179° | 0.93
- 4: C1-C2-C3-O4 142°; C2-C3-O4-C5 170°; C3-O4-C5-N6 1°; C2-C3-C7-O8 -82°; C3-C7-O9-C10 -180° | 1.38
- 5: C1-C2-C3-O4 -102°; C2-C3-O4-C5 -70°; C3-O4-C5-N6 -1°; C2-C3-C7-O8 -23°; C3-C7-O9-C10 -180° | 2.67

C=C[C@H](OC=N)C(C)=O

- 1: C1-C2-C3-O4 -130°; C2-C3-O4-C5 176°; C3-O4-C5-N6 -2°; C2-C3-C7-C8 -92° | 0.00
- 2: C1-C2-C3-O4 3°; C2-C3-O4-C5 167°; C3-O4-C5-N6 5°; C2-C3-C7-C8 98° | 0.16
- 3: C1-C2-C3-O4 8°; C2-C3-O4-C5 173°; C3-O4-C5-N6 -3°; C2-C3-C7-C8 -85° | 0.91
- 4: C1-C2-C3-O4 113°; C2-C3-O4-C5 171°; C3-O4-C5-N6 -1°; C2-C3-C7-C8 -90° | 1.36
- 5: C1-C2-C3-O4 -116°; C2-C3-O4-C5 -73°; C3-O4-C5-N6 3°; C2-C3-C7-C8 -19° | 2.96